Geometry and vibrations (computed, gas phase, Å, at the energy minimum):

N#Cc1ccc(CBCO)cc1, C9H10BNO

Vibrational wavenumbers, cm⁻¹: 36, 59, 81, 110, 141, 179, 188, 260, 328, 351, 408, 416, 458, 524, 549, 560, 611, 655, 688, 735, 772, 820, 845, 856, 867, 936, 976, 995, 1010, 1042, 1088, 1098, 1139, 1182, 1195, 1209, 1216, 1224, 1249, 1260, 1318, 1347, 1412, 1444, 1462, 1480, 1541, 1607, 1654, 2279, 2615, 2970, 3003, 3075, 3140, 3185, 3195, 3209, 3210, 3856
Zero-point energy: 450.5 kJ/mol
Entropy at 298.15 K (vibrations below 60 cm^-1 counted as 60): 448.8 J/(mol K)
Rotational constants (GHz): 2.195, 0.473, 0.423

22
C9H10BNO
B -0.791 1.712 -1.119
C 0.780 0.190 -0.259
N 0.839 -4.992 1.216
H 0.163 -1.801 2.429
H 1.446 -2.906 -1.505
H 1.410 1.817 -1.500
C 0.416 -0.185 1.038
C 1.159 -2.141 -0.798
H 1.409 -0.529 -2.182
H 0.940 2.287 0.158
O -1.440 2.529 1.142
C -1.930 2.125 -0.136
H -2.185 2.791 1.684
H -1.117 1.360 -2.212
C 0.809 -2.499 0.505
H 0.114 0.581 1.739
H -2.636 1.288 -0.046
C 0.711 1.640 -0.685
C 0.827 -3.878 0.898
C 1.137 -0.807 -1.172
H -2.497 2.934 -0.618
C 0.436 -1.516 1.423

CC(=O)Nc1ccnc(-c2ccccc2)c1, C13H12N2O

Vibrational wavenumbers, cm⁻¹: 34, 38, 50, 77, 82, 100, 181, 245, 251, 282, 346, 353, 410, 416, 471, 511, 534, 540, 609, 626, 643, 652, 684, 706, 748, 761, 792, 829, 861, 915, 921, 945, 971, 982, 994, 1005, 1008, 1018, 1022, 1051, 1058, 1084, 1102, 1136, 1173, 1201, 1229, 1252, 1282, 1305, 1330, 1338, 1358, 1404, 1440, 1476, 1481, 1498, 1512, 1534, 1548, 1623, 1637, 1648, 1653, 1772, 3054, 3129, 3169, 3169, 3180, 3187, 3188, 3196, 3206, 3216, 3270, 3636
Zero-point energy: 588.2 kJ/mol
Entropy at 298.15 K (vibrations below 60 cm^-1 counted as 60): 495.7 J/(mol K)
Rotational constants (GHz): 1.037, 0.294, 0.232

28
C13H12N2O
H 1.067 0.065 0.063
H -2.985 -2.389 3.791
H -1.170 -1.703 5.329
C -2.166 -1.785 3.427
H -2.930 -1.677 1.418
C -2.272 0.153 -1.729
C -0.067 -0.231 2.481
C -1.085 -0.616 1.607
C -1.144 0.512 -2.444
H 0.744 0.392 2.131
O 2.875 0.779 -0.960
C 3.471 1.456 -3.175
C 2.520 0.983 -2.102
C 0.126 0.115 -0.455
H 0.692 -0.307 4.483
C -1.075 -0.215 0.180
C 0.090 0.491 -1.793
C -1.145 -1.402 4.292
H -1.223 0.796 -3.485
N 1.223 0.838 -2.536
N -2.261 -0.205 -0.444
H 1.053 1.049 -3.504
H 3.181 1.121 -4.169
H -3.240 0.157 -2.212
H 4.465 1.091 -2.939
C -0.098 -0.621 3.815
C -2.139 -1.392 2.096
H 3.494 2.545 -3.168

CSc1cccc(C(=O)c2cccc3[nH]cnc23)c1, C15H12N2OS

Vibrational wavenumbers, cm⁻¹: 25, 33, 46, 50, 112, 124, 176, 188, 207, 238, 262, 268, 292, 343, 352, 396, 422, 446, 449, 475, 501, 558, 572, 608, 651, 657, 669, 691, 741, 750, 768, 783, 804, 827, 855, 879, 898, 908, 922, 934, 951, 976, 982, 992, 998, 1014, 1052, 1078, 1106, 1108, 1134, 1173, 1186, 1208, 1242, 1278, 1299, 1324, 1342, 1344, 1360, 1380, 1417, 1447, 1463, 1476, 1494, 1513, 1533, 1539, 1620, 1632, 1636, 1661, 1714, 3041, 3131, 3146, 3177, 3189, 3196, 3200, 3210, 3215, 3226, 3251, 3679
Zero-point energy: 623.3 kJ/mol
Entropy at 298.15 K (vibrations below 60 cm^-1 counted as 60): 532.7 J/(mol K)
Rotational constants (GHz): 0.515, 0.272, 0.211

31
C15H12N2OS
C -0.585 -1.715 2.337
H 1.843 -0.382 4.337
C 1.310 -0.665 3.440
C -0.960 0.417 -1.123
C -0.316 3.256 -0.497
C 0.099 -1.336 3.501
H 3.706 0.575 2.311
C -1.123 -0.961 -1.264
C 1.124 -0.739 0.990
H -0.326 -1.579 4.464
H 0.619 2.705 -0.416
H -1.516 -2.258 2.414
C -1.667 0.723 -3.403
C 1.804 -0.388 2.170
H -0.995 2.966 0.302
C -1.832 -0.649 -3.537
H -2.165 -1.055 -4.482
N 1.866 -0.363 -0.122
H -1.697 -2.566 -2.551
H -0.623 0.812 -0.178
O -1.376 -2.998 -0.105
H -0.114 4.322 -0.421
C -0.891 -1.882 -0.117
H -1.871 1.379 -4.240
C 2.938 0.192 0.372
H 3.746 0.599 -0.214
C -1.567 -1.497 -2.470
C -0.103 -1.415 1.069
S -1.061 3.017 -2.114
N 2.966 0.216 1.738
C -1.233 1.267 -2.190

CC[C@@H]1CCCCC[C@@H]1C(N)=O, C10H19NO

Vibrational wavenumbers, cm⁻¹: 45, 85, 102, 115, 155, 184, 199, 224, 257, 273, 308, 322, 348, 384, 413, 462, 511, 542, 598, 660, 729, 770, 781, 812, 843, 860, 897, 936, 940, 976, 1001, 1030, 1046, 1064, 1085, 1101, 1105, 1125, 1153, 1186, 1192, 1231, 1244, 1271, 1285, 1305, 1311, 1325, 1345, 1353, 1376, 1381, 1390, 1395, 1400, 1409, 1419, 1437, 1489, 1492, 1493, 1496, 1502, 1508, 1512, 1520, 1624, 1754, 2999, 3009, 3014, 3016, 3017, 3022, 3036, 3036, 3045, 3060, 3061, 3067, 3071, 3085, 3091, 3110, 3118, 3605, 3750
Zero-point energy: 743.5 kJ/mol
Entropy at 298.15 K (vibrations below 60 cm^-1 counted as 60): 463.3 J/(mol K)
Rotational constants (GHz): 1.057, 0.819, 0.562

31
C10H19NO
H 2.277 1.741 1.749
O 0.736 -0.257 -2.642
H 1.435 -2.247 1.911
C 0.907 1.881 0.063
H 2.050 3.374 1.141
C 0.621 -1.592 1.593
H -2.090 -0.948 1.197
H 2.089 -0.196 0.920
H -2.547 -2.437 0.408
H -1.620 1.000 -0.776
H -0.727 -1.810 -1.379
H -2.326 -1.112 -1.466
H -0.891 -3.053 1.987
C 1.148 -0.607 0.551
H -1.214 2.214 -2.555
C -0.135 0.482 -2.220
C -1.728 -1.725 0.517
C -0.542 -2.465 1.135
H 0.785 2.607 2.097
C -0.810 0.269 -0.873
H 0.318 -1.025 2.479
H 1.384 -1.115 -0.385
H -0.440 0.678 1.177
H 0.198 2.621 -0.319
H -0.176 -3.182 0.394
C 1.543 2.430 1.333
H -0.101 1.764 -3.801
H 1.667 1.750 -0.712
C -1.416 -1.140 -0.863
C 0.177 0.552 0.281
N -0.576 1.548 -2.943

O=C(Cc1nnncc1F)C1[C@@H]2CCCC[C@@H]12, C12H14FN3O

Vibrational wavenumbers, cm⁻¹: 15, 32, 50, 61, 104, 139, 164, 194, 234, 235, 268, 297, 335, 395, 427, 442, 465, 498, 512, 550, 567, 607, 625, 696, 751, 777, 790, 810, 822, 855, 884, 897, 908, 930, 942, 946, 959, 991, 998, 1010, 1035, 1081, 1094, 1097, 1139, 1147, 1174, 1178, 1192, 1204, 1239, 1260, 1261, 1267, 1278, 1315, 1326, 1335, 1347, 1350, 1364, 1375, 1424, 1427, 1456, 1484, 1489, 1500, 1502, 1511, 1597, 1628, 1762, 3040, 3045, 3051, 3051, 3056, 3084, 3090, 3103, 3108, 3112, 3123, 3140, 3166, 3212
Zero-point energy: 654.3 kJ/mol
Entropy at 298.15 K (vibrations below 60 cm^-1 counted as 60): 512.0 J/(mol K)
Rotational constants (GHz): 1.295, 0.209, 0.198

31
C12H14FN3O
C -1.414 0.685 -0.783
F 3.561 -1.771 0.695
C -1.304 -0.793 -0.894
H 5.142 -1.247 2.754
N 4.983 0.813 2.706
H 2.714 -0.118 -1.337
H -4.014 0.231 -1.671
H -4.558 -1.240 -0.909
N 4.462 1.876 2.125
C -2.490 -1.326 -1.652
O 0.795 -0.416 1.024
H -1.618 0.851 1.365
H -2.591 -2.406 -1.544
H 2.224 1.529 -0.938
H -1.213 -1.235 0.092
N 3.639 1.766 1.097
C -3.703 -0.570 -0.999
C 3.844 -0.566 1.177
C 3.310 0.569 0.601
H -3.246 -0.765 1.108
C 0.987 -0.012 -0.102
C 4.688 -0.408 2.247
H -2.444 -1.100 -2.717
C 2.346 0.524 -0.534
C -3.419 0.047 0.400
H -1.841 1.122 -1.679
H 0.266 0.263 -2.145
H -2.517 2.070 0.460
C -2.193 1.029 0.458
H -4.322 0.557 0.735
C -0.074 0.041 -1.141

O=C(Cc1nnncc1F)[C@H]1[C@@H]2CCCC[C@@H]21, C12H14FN3O

Vibrational wavenumbers, cm⁻¹: 20, 31, 55, 69, 92, 146, 158, 178, 246, 260, 276, 303, 348, 351, 438, 440, 453, 489, 539, 564, 577, 624, 643, 720, 780, 781, 800, 816, 830, 863, 878, 919, 929, 936, 941, 944, 976, 985, 1002, 1041, 1063, 1090, 1096, 1102, 1111, 1130, 1162, 1176, 1183, 1208, 1235, 1242, 1260, 1287, 1305, 1316, 1346, 1352, 1363, 1379, 1389, 1394, 1396, 1427, 1456, 1472, 1493, 1497, 1499, 1510, 1596, 1628, 1755, 3023, 3029, 3031, 3034, 3050, 3073, 3083, 3087, 3091, 3112, 3163, 3164, 3172, 3211
Zero-point energy: 656.1 kJ/mol
Entropy at 298.15 K (vibrations below 60 cm^-1 counted as 60): 510.4 J/(mol K)
Rotational constants (GHz): 1.407, 0.203, 0.189

31
C12H14FN3O
C 0.531 0.817 0.161
H 4.215 4.419 -0.418
H -0.833 2.333 -0.513
H -1.140 -0.245 -0.770
N 2.560 5.330 0.420
H 0.661 -3.533 -0.985
C -0.165 -2.836 -0.842
C 2.433 3.230 -0.634
F 3.007 2.237 -1.304
C 3.155 4.325 -0.230
H -1.100 -4.214 0.524
H -2.724 -1.933 -0.676
N 0.539 4.232 0.313
H 1.345 -1.675 0.318
H 0.312 1.767 -1.730
H -1.932 -2.517 2.208
H -2.701 -1.052 1.629
C -0.615 -1.227 1.168
C 1.085 3.200 -0.338
C -1.986 -1.831 1.360
C 0.288 -1.728 0.094
H -1.772 -4.247 -1.099
H -3.383 -3.148 0.397
N 1.268 5.272 0.677
C -0.348 -0.349 -0.040
C -1.390 -3.584 -0.322
C 0.205 2.047 -0.679
O 1.464 0.811 0.935
H -0.120 -0.870 2.062
C -2.468 -2.613 0.141
H -0.390 -2.419 -1.826